Deprotonation enthalpies of COCc1nn[nH]c1S(C)(=O)=O, computed (isolated molecules, 298.15 K, ±2 kJ/mol):

ion formed: atom, deprotonation enthalpy (kJ/mol)
COCc1nn[n-]c1S(C)(=O)=O: N, 1350
[CH2-]S(=O)(=O)c1[nH]nnc1COC: C, 1463